**Computed geometry (gas phase, Å, at the energy minimum)**

38
C10H18N4O5S
C 0.08 -2.59 0.33
H -0.96 -0.94 -3.65
O 3.77 1.52 2.20
H -1.84 1.98 1.97
C -0.57 -0.35 -2.82
N 0.65 -3.09 -0.91
O 1.02 2.22 0.78
N -1.15 1.70 -0.83
H 1.79 3.91 -0.03
H 0.36 -3.18 1.21
C 1.98 2.84 -0.09
H -2.52 -0.24 -1.95
H -1.58 -1.59 -1.37
H -2.91 0.90 2.89
H 3.87 -0.48 2.46
H 2.99 2.62 0.24
H -0.76 2.32 -0.14
C -2.05 0.95 2.24
O -2.60 -1.35 1.14
H 0.77 -1.58 -2.14
O -3.69 0.69 0.23
H 0.15 -3.92 -1.21
O 0.77 -0.69 -2.53
S -2.53 0.05 0.79
C -1.51 -0.54 -1.64
C 3.34 0.39 2.06
N 0.60 -1.26 0.62
C 2.09 0.06 1.36
H -1.19 0.47 2.69
N 1.77 -1.23 1.25
H -1.00 -2.55 0.27
H 1.62 -3.36 -0.76
C 1.10 0.87 0.78
C -1.15 0.32 -0.42
H -2.10 1.98 -1.06
H -0.57 0.69 -3.12
C 0.15 -0.01 0.27
H 1.81 2.50 -1.11

Structure: COc1c(C=O)nn(CN)c1[C@@](N)(CCO)S(C)(=O)=O